Calculated positions (Å) and forces (kcal/mol/Å, ±0.2), a distorted molecule. Atoms in the order of the SMILES, hydrogens last

CP(C)CC(=S)OCc1ccccc1:

Energy above the relaxed shape: 5.5 kcal/mol

{"atoms": ["C", "P", "C", "C", "C", "S", "O", "C", "C", "C", "C", "C", "C", "C", "H", "H", "H", "H", "H", "H", "H", "H", "H", "H", "H", "H", "H", "H", "H"],
 "positions": [[-2.127, 1.785, 1.91], [-0.761, 2.743, 1.126], [-0.693, 1.822, -0.47], [0.7, 2.04, 2.02], [1.014, 0.586, 1.871], [0.33, -0.556, 2.848], [1.735, 0.37, 0.778], [2.051, -0.999, 0.356], [1.057, -1.395, -0.691], [1.252, -0.973, -2.013], [0.32, -1.299, -3.016], [-0.776, -2.085, -2.648], [-0.967, -2.567, -1.336], [-0.041, -2.197, -0.352], [-2.247, 2.061, 2.961], [-3.059, 2.011, 1.428], [-1.966, 0.714, 1.903], [-0.71, 0.716, -0.334], [0.217, 2.088, -1.027], [-1.585, 2.141, -1.077], [1.57, 2.613, 1.652], [0.608, 2.264, 3.085], [3.036, -0.925, -0.053], [2.046, -1.613, 1.221], [2.082, -0.352, -2.243], [0.456, -0.952, -3.987], [-1.501, -2.374, -3.422], [-1.82, -3.158, -1.088], [-0.172, -2.533, 0.662]],
 "forces": [[7.0, 3.8, 14.2], [-10.4, -11.9, -0.6], [-9.9, -4.0, -11.7], [29.6, 6.8, 4.9], [-25.6, -5.3, -3.2], [10.0, 2.7, -3.6], [11.0, -2.3, 2.3], [-18.1, 24.6, -9.1], [1.7, -11.2, -2.5], [-26.9, -9.8, 0.2], [0.2, -15.8, 63.5], [-13.7, -12.0, -9.2], [25.6, 26.6, -12.3], [-4.4, -1.3, -15.0], [3.0, 3.6, -1.9], [-9.6, 3.3, -9.2], [2.6, -5.4, -4.9], [-1.8, 17.5, -2.4], [-7.2, -1.3, 3.5], [19.3, -8.3, 12.6], [-6.9, -3.8, 1.5], [-5.0, 0.7, -3.5], [13.0, 2.1, -4.9], [-2.4, -15.3, 15.4], [14.9, 8.4, -3.8], [2.5, 10.1, -35.0], [7.6, 4.4, 9.6], [-7.7, -7.1, 1.0], [1.3, 0.4, 4.3]]}